## Bonds broken and formed (computed, isolated molecules, 298.15 K, bond dissociation enthalpies in kcal/mol, ±0.5 kcal/mol)

c1nc2cnnnc2s1 + chlorine (ClCl) -> hydrogen chloride (Cl) + Clc1nc2cnnnc2s1
Broken: H-C in c1nc2cnnnc2s1 110.9, Cl-Cl in chlorine (ClCl) 57.8
Formed: H-Cl in hydrogen chloride (Cl) 103.0, C-Cl in Clc1nc2cnnnc2s1 92.7
ΔH = 168.7 - 195.7 = -27.0 kcal/mol

CN(C)C(=N)CC(F)F + methane (C) -> CCC(F)F + CN(C)C=N
Broken: C-C in CN(C)C(=N)CC(F)F 88.2, C-H in methane (C) 104.7
Formed: C-C in CCC(F)F 92.6, C-H in CN(C)C=N 98.1
ΔH = 192.9 - 190.7 = 2.2 kcal/mol

CN(C)C=CB(O)O + ammonia (N) -> NB(O)O + C=CN(C)C
Broken: B-C in CN(C)C=CB(O)O 121.2, N-H in ammonia (N) 107.2
Formed: B-N in NB(O)O 128.7, C-H in C=CN(C)C 112.6
ΔH = 228.4 - 241.3 = -12.9 kcal/mol

CNc1conn1 + hydrogen bromide (Br) -> bromomethane (CBr) + Nc1conn1
Broken: C-N in CNc1conn1 70.3, Br-H in hydrogen bromide (Br) 87.2
Formed: C-Br in bromomethane (CBr) 70.2, N-H in Nc1conn1 88.3
ΔH = 157.5 - 158.5 = -1.0 kcal/mol

CC(CS)CC(N)=O + hydrogen chloride (Cl) -> CC(Cl)(CS)CC(N)=O + hydrogen ([H][H])
Broken: C-H in CC(CS)CC(N)=O 95.8, Cl-H in hydrogen chloride (Cl) 103.0
Formed: C-Cl in CC(Cl)(CS)CC(N)=O 84.1, H-H in hydrogen ([H][H]) 104.1
ΔH = 198.8 - 188.2 = 10.6 kcal/mol